## Enthalpies of isomers, calculated (gas phase, 298.15 K)

### C6H15N3 (±0.018 eV)

{"isomer": "NN[C@H]1CC[C@H](N)CC1", "relative_enthalpy_ev": 0.000}
{"isomer": "CN(C)/C=N/CN(C)C", "relative_enthalpy_ev": 0.359}
{"isomer": "NN[C@@H]1CCCNCC1", "relative_enthalpy_ev": 0.626}
{"isomer": "CN(C)N1CC[C@@H](N)C1", "relative_enthalpy_ev": 0.864}

### C6H10ClNO (±0.008 eV)

{"isomer": "CC(=O)N[C@@H]1C[C@@H]1CCl", "relative_enthalpy_ev": 0.000}
{"isomer": "CC(=O)N[C@@H]1C[C@H]1CCl", "relative_enthalpy_ev": 0.021}

### C14H18FNO3 (±0.013 eV)

{"isomer": "CO[C@@H]1C[C@@H]1C#C[C@@H]1C[C@@H]2C[C@@H](F)[C@H]([N+](=O)[O-])C[C@@H]21", "relative_enthalpy_ev": 0.000}
{"isomer": "CO[C@@H]1C[C@@H]1C#C[C@H]1C[C@@H]2C[C@@H](F)[C@@H]([N+](=O)[O-])C[C@@H]21", "relative_enthalpy_ev": 0.089}
{"isomer": "CO[C@@H]1C[C@@H]1C#C[C@@H]1C[C@H]2C[C@@H](F)[C@@H]([N+](=O)[O-])C[C@H]21", "relative_enthalpy_ev": 0.130}
{"isomer": "CO[C@@H]1C[C@@H]1C#C[C@@H]1C[C@@H]2C[C@@H](F)[C@H]([N+](=O)[O-])C[C@H]21", "relative_enthalpy_ev": 0.387}

### C12H13NO2 (±0.011 eV)

{"isomer": "Cc1ccc([C@@H](C=O)/C=C\\C(N)=O)cc1", "relative_enthalpy_ev": 0.000}
{"isomer": "Cc1ccc([C@@H](C=O)/C=C/C(N)=O)cc1", "relative_enthalpy_ev": 0.026}

### C8H9F3O (±0.01 eV)

{"isomer": "C=C[C@@H]1C[C@H]1/C=C\\OC(F)(F)F", "relative_enthalpy_ev": 0.000}
{"isomer": "C=C[C@@H]1C[C@@H]1/C=C\\OC(F)(F)F", "relative_enthalpy_ev": 0.003}
{"isomer": "C=C[C@@H]1C[C@@H]1/C=C/OC(F)(F)F", "relative_enthalpy_ev": 0.035}
{"isomer": "C=C[C@@H]1C[C@H]1/C=C/OC(F)(F)F", "relative_enthalpy_ev": 0.058}

### C5H6F3N (±0.018 eV)

{"isomer": "C[C@@H](CC#N)C(F)(F)F", "relative_enthalpy_ev": 0.000}
{"isomer": "C=C(/C=C/N)C(F)(F)F", "relative_enthalpy_ev": 0.920}
{"isomer": "NCC#CCC(F)(F)F", "relative_enthalpy_ev": 1.735}
{"isomer": "C=CN1C[C@@H]1C(F)(F)F", "relative_enthalpy_ev": 1.966}
{"isomer": "C#CCNCC(F)(F)F", "relative_enthalpy_ev": 2.079}